## Effects of one substituent (calculated, gas phase, 298.15 K, ±0.02 eV)

### Bond dissociation enthalpy

substituent,molecule,product,bond dissociation enthalpy (eV)
ethyl,CCc1ncccc1C#N,CCc1ncc[c]c1C#N + [H],4.928
benzyl,N#Cc1cccnc1Cc1ccccc1,N#Cc1[c]ccnc1Cc1ccccc1 + [H],4.930
methyl,Cc1ncccc1C#N,Cc1ncc[c]c1C#N + [H],4.932
dihydroxyboryl,N#Cc1cccnc1B(O)O,N#Cc1[c]ccnc1B(O)O + [H],4.932
methylthio,CSc1ncccc1C#N,CSc1ncc[c]c1C#N + [H],4.938
diazomethyl,N#Cc1cccnc1C=[N+]=[N-],N#Cc1[c]ccnc1C=[N+]=[N-] + [H],4.938
H,3-cyanopyridine (N#Cc1cccnc1),N#Cc1[c]ccnc1 + [H],4.940
4-(trifluoromethyl)phenyl,N#Cc1cccnc1-c1ccc(C(F)(F)F)cc1,N#Cc1[c]ccnc1-c1ccc(C(F)(F)F)cc1 + [H],4.945
nitrosooxy,N#Cc1cccnc1ON=O,N#Cc1[c]ccnc1ON=O + [H],4.953
methoxycarbonyl,COC(=O)c1ncccc1C#N,COC(=O)c1ncc[c]c1C#N + [H],4.962
hydroxy,N#Cc1cccnc1O,N#Cc1[c]ccnc1O + [H],4.964
azidocarbonyl,N#Cc1cccnc1C(=O)N=[N+]=[N-],N#Cc1[c]ccnc1C(=O)N=[N+]=[N-] + [H],4.969
hydroperoxy,N#Cc1cccnc1OO,N#Cc1[c]ccnc1OO + [H],4.977
cyano,N#Cc1cccnc1C#N,N#Cc1[c]ccnc1C#N + [H],4.977
carboxy,N#Cc1cccnc1C(=O)O,N#Cc1[c]ccnc1C(=O)O + [H],4.979
fluoro,N#Cc1cccnc1F,N#Cc1[c]ccnc1F + [H],4.980

substituent,molecule,product,bond dissociation enthalpy (eV)
2-thienyl,O=C(O)N(c1cccs1)C1CO1,O=[C]O + c1csc([N]C2CO2)c1,3.247
methoxy,CON(C(=O)O)C1CO1,CO[N]C1CO1 + O=[C]O,3.291
acetoxy,CC(=O)ON(C(=O)O)C1CO1,CC(=O)O[N]C1CO1 + O=[C]O,3.423
4-cyanophenyl,N#Cc1ccc(N(C(=O)O)C2CO2)cc1,N#Cc1ccc([N]C2CO2)cc1 + O=[C]O,3.601
cyano,N#CN(C(=O)O)C1CO1,N#C[N]C1CO1 + O=[C]O,3.631
4-fluorophenyl,O=C(O)N(c1ccc(F)cc1)C1CO1,O=[C]O + Fc1ccc([N]C2CO2)cc1,3.659
H,O=C(O)NC1CO1,O=[C]O + [NH]C1CO1,4.243

### Hydrolysis of the phosphate with O

substituent,molecule,product,reaction enthalpy (eV)
trifluoromethoxy,O=P(O)(O)OC(CO)OC(F)(F)F,O=P(O)(O)O + OCC(O)OC(F)(F)F,-0.043
methylsulfonyl,CS(=O)(=O)C(CO)OP(=O)(O)O,CS(=O)(=O)C(O)CO + O=P(O)(O)O,0.034
cyano,N#CC(CO)OP(=O)(O)O,N#CC(O)CO + O=P(O)(O)O,0.049
nitro,O=[N+]([O-])C(CO)OP(=O)(O)O,O=P(O)(O)O + O=[N+]([O-])C(O)CO,0.055
fluoromethyl,O=P(O)(O)OC(CO)CF,O=P(O)(O)O + OCC(O)CF,0.059
acetoxy,CC(=O)OC(CO)OP(=O)(O)O,CC(=O)OC(O)CO + O=P(O)(O)O,0.079
methoxy,COC(CO)OP(=O)(O)O,COC(O)CO + O=P(O)(O)O,0.103
cyanomethyl,N#CCC(CO)OP(=O)(O)O,N#CCC(O)CO + O=P(O)(O)O,0.104
chloromethyl,O=P(O)(O)OC(CO)CCl,O=P(O)(O)O + OCC(O)CCl,0.118
propargyl,C#CCC(CO)OP(=O)(O)O,C#CCC(O)CO + O=P(O)(O)O,0.127
carboxy,O=C(O)C(CO)OP(=O)(O)O,O=C(O)C(O)CO + O=P(O)(O)O,0.139
2-furyl,O=P(O)(O)OC(CO)c1ccco1,O=P(O)(O)O + OCC(O)c1ccco1,0.187
4-fluorophenyl,O=P(O)(O)OC(CO)c1ccc(F)cc1,O=P(O)(O)O + OCC(O)c1ccc(F)cc1,0.229
acetamido,CC(=O)NC(CO)OP(=O)(O)O,CC(=O)NC(O)CO + O=P(O)(O)O,0.242
carboxymethyl,O=C(O)CC(CO)OP(=O)(O)O,O=C(O)CC(O)CO + O=P(O)(O)O,0.251
aminomethyl,NCC(CO)OP(=O)(O)O,NCC(O)CO + O=P(O)(O)O,0.258
tert-butyl,CC(C)(C)C(CO)OP(=O)(O)O,CC(C)(C)C(O)CO + O=P(O)(O)O,0.266
dimethylphosphino,CP(C)C(CO)OP(=O)(O)O,CP(C)C(O)CO + O=P(O)(O)O,0.281
ethyl,CCC(CO)OP(=O)(O)O,CCC(O)CO + O=P(O)(O)O,0.288
hydroxymethyl,O=P(O)(O)OC(CO)CO,O=P(O)(O)O + OCC(O)CO,0.414